Calculated deprotonation enthalpies of CCCC(C)CC(C)=O (gas phase, 298.15 K, from a machine-learned potential, ±0.02 eV)

ion formed: atom, deprotonation enthalpy (eV)
CCCC(C)[CH-]C(C)=O: C, 15.747
[CH2-]C(=O)CC(C)CCC: C, 15.876